Conformers (computed, gas phase, atoms numbered as in the SMILES, hydrogens last, ±0.4 kJ/mol)

OB(O)ON[C@H]1CCO[C@H]2CCC[C@@H]12:

conformer	shape	energy above the lowest (kJ/mol)
1	H15-O1-B2-O3 180°; O1-B2-O3-H16 179°; O1-B2-O4-N5 179°; B2-O4-N5-C6 -123°; O4-N5-C6-C7 -177°; N5 on C6 equatorial; C11 on C10 equatorial; C13 on C14 axial	0.00
2	H15-O1-B2-O3 179°; O1-B2-O3-H16 -180°; O1-B2-O4-N5 -1°; B2-O4-N5-C6 -122°; O4-N5-C6-C7 72°; N5 on C6 equatorial; C11 on C10 equatorial; C13 on C14 axial	0.45
3	H15-O1-B2-O3 -2°; O1-B2-O3-H16 -1°; O1-B2-O4-N5 -7°; B2-O4-N5-C6 97°; O4-N5-C6-C7 53°; N5 on C6 equatorial; C11 on C10 equatorial; C13 on C14 axial	32.51
4	H15-O1-B2-O3 -161°; O1-B2-O3-H16 3°; O1-B2-O4-N5 -145°; B2-O4-N5-C6 111°; O4-N5-C6-C7 -76°; hydrogen bond O1-H···O9 2.17 Å	46.69

CCNc1cccc(OC)c1:

conformer	shape	energy above the lowest (kJ/mol)
1	C1-C2-N3-C4 -176°; C2-N3-C4-C5 164°; C7-C8-O9-C10 1°	0.00
2	C1-C2-N3-C4 173°; C2-N3-C4-C5 20°; C7-C8-O9-C10 1°	1.46
3	C1-C2-N3-C4 -174°; C2-N3-C4-C5 -18°; C7-C8-O9-C10 -180°	1.62
4	C1-C2-N3-C4 -172°; C2-N3-C4-C5 162°; C7-C8-O9-C10 180°	1.96
5	C1-C2-N3-C4 -88°; C2-N3-C4-C5 -167°; C7-C8-O9-C10 0°	3.65

C#CC[Si](C)(C)OB(OC(F)(F)F)c1onnc1OC(F)(F)F:

conformer	shape	energy above the lowest (kJ/mol)
1	C2-C3-Si4-C5 -71°; C3-Si4-O7-B8 -51°; Si4-O7-B8-O9 123°; O7-B8-O9-C10 -5°; B8-O9-C10-F11 -57°	0.00
2	C2-C3-Si4-C5 -53°; C3-Si4-O7-B8 -168°; Si4-O7-B8-O9 172°; O7-B8-O9-C10 -1°; B8-O9-C10-F11 179°	6.95
3	C2-C3-Si4-C5 62°; C3-Si4-O7-B8 64°; Si4-O7-B8-O9 175°; O7-B8-O9-C10 -1°; B8-O9-C10-F11 -60°	8.07

C#CC[C@H]1C=C1CCO:

conformer	shape	energy above the lowest (kJ/mol)
1	C2-C3-C4-C5 -152°; C5-C6-C7-C8 -144°; C6-C7-C8-O9 -75°; C7-C8-O9-H19 62°	0.00
2	C2-C3-C4-C5 -147°; C5-C6-C7-C8 -120°; C6-C7-C8-O9 65°; C7-C8-O9-H19 -58°	4.80
3	C2-C3-C4-C5 -148°; C5-C6-C7-C8 6°; C6-C7-C8-O9 63°; C7-C8-O9-H19 -54°	5.36
4	C2-C3-C4-C5 87°; C5-C6-C7-C8 104°; C6-C7-C8-O9 -64°; C7-C8-O9-H19 49°	6.77
5	C2-C3-C4-C5 88°; C5-C6-C7-C8 -108°; C6-C7-C8-O9 64°; C7-C8-O9-H19 -54°	7.01

COCCC(=O)SCC(N)=O:

conformer	shape	energy above the lowest (kJ/mol)
1	C1-O2-C3-C4 176°; O2-C3-C4-C5 -66°; C3-C4-C5-O6 -43°; C4-C5-S7-C8 175°; C5-S7-C8-C9 88°; hydrogen bond N10-H···O6 2.07 Å	0.00
2	C1-O2-C3-C4 -180°; O2-C3-C4-C5 178°; C3-C4-C5-O6 -55°; C4-C5-S7-C8 178°; C5-S7-C8-C9 87°; hydrogen bond N10-H···O6 2.07 Å	3.59
3	C1-O2-C3-C4 70°; O2-C3-C4-C5 41°; C3-C4-C5-O6 -108°; C4-C5-S7-C8 -166°; C5-S7-C8-C9 87°; hydrogen bond N10-H···O2 2.14 Å	5.04
4	C1-O2-C3-C4 75°; O2-C3-C4-C5 -82°; C3-C4-C5-O6 -44°; C4-C5-S7-C8 176°; C5-S7-C8-C9 87°; hydrogen bond N10-H···O6 2.07 Å	5.12
5	C1-O2-C3-C4 167°; O2-C3-C4-C5 -78°; C3-C4-C5-O6 -136°; C4-C5-S7-C8 179°; C5-S7-C8-C9 87°; hydrogen bond N10-H···O6 2.08 Å	6.15

CC(=O)[C@H](Cl)CC[S@](C)=O:

conformer	shape	energy above the lowest (kJ/mol)
1	C1-C2-C4-Cl5 -82°; C2-C4-C6-C7 -58°; C4-C6-C7-S8 -55°; C6-C7-S8-C9 -179°	0.00
2	C1-C2-C4-Cl5 -82°; C2-C4-C6-C7 -57°; C4-C6-C7-S8 -56°; C6-C7-S8-C9 179°	0.02
3	C1-C2-C4-Cl5 -81°; C2-C4-C6-C7 -95°; C4-C6-C7-S8 58°; C6-C7-S8-C9 62°	2.05
4	C1-C2-C4-Cl5 -73°; C2-C4-C6-C7 178°; C4-C6-C7-S8 59°; C6-C7-S8-C9 166°	8.49
5	C1-C2-C4-Cl5 -20°; C2-C4-C6-C7 78°; C4-C6-C7-S8 -65°; C6-C7-S8-C9 -177°	11.04